**Deprotonation enthalpies (calculated, gas phase, 298.15 K, from a machine-learned potential, ±2 kJ/mol)**

**COCC(=O)OCCN**

| ion formed | atom | deprotonation enthalpy (kJ/mol) |
| --- | --- | --- |
| CO[CH-]C(=O)OCCN | C | 1535.5 |
| COCC(=O)OCC[NH-] | N | 1625.0 |

**COCC(=O)OCCO**

| ion formed | atom | deprotonation enthalpy (kJ/mol) |
| --- | --- | --- |
| CO[CH-]C(=O)OCCO | C | 1502.8 |
| COCC(=O)OCC[O-] | O | 1530.5 |

**COCC(=O)OCF**

| ion formed | atom | deprotonation enthalpy (kJ/mol) |
| --- | --- | --- |
| CO[CH-]C(=O)OCF | C | 1511.9 |

**COCOC(=O)CC#N**

| ion formed | atom | deprotonation enthalpy (kJ/mol) |
| --- | --- | --- |
| COCOC(=O)[CH-]C#N | C | 1404.6 |

**COCOC(=O)CC=O**

| ion formed | atom | deprotonation enthalpy (kJ/mol) |
| --- | --- | --- |
| COCOC(=O)[CH-]C=O | C | 1406.8 |

**COCOC(=O)CCO**

| ion formed | atom | deprotonation enthalpy (kJ/mol) |
| --- | --- | --- |
| COCOC(=O)[CH-]CO | C | 1501.0 |
| COCOC(=O)CC[O-] | O | 1535.6 |